**Computed bond strengths (isolated molecules, 298.15 K, from a machine-learned potential, ±1.9 kJ/mol)**

CC(=O)NC=CC=O:

| bond | radicals formed | bond dissociation enthalpy (kJ/mol) |
| --- | --- | --- |
| C-C | [CH3] (methyl radical) + O=[C]NC=CC=O | 381.5 |
| C-N | C[C]=O (acetyl radical) + [NH]C=CC=O | 367.7 |
| C-N | CC([NH])=O + [CH]=CC=O | 491.3 |
| C-C | [CH]=CNC(C)=O + [CH]=O (formyl radical) | 437.5 |
| C-H | [CH2]C(=O)NC=CC=O + [H] (hydrogen atom) | 408.4 |
| N-H | CC(=O)[N]C=CC=O + [H] (hydrogen atom) | 424.2 |
| C-H | CC(=O)N[C]=CC=O + [H] (hydrogen atom) | 470.4 |
| C-H | CC(=O)NC=[C]C=O + [H] (hydrogen atom) | 483.4 |
| C-H | CC(=O)NC=C[C]=O + [H] (hydrogen atom) | 385.6 |

CCOCN1CC1Br:

| bond | radicals formed | bond dissociation enthalpy (kJ/mol) |
| --- | --- | --- |
| C-C | [CH3] (methyl radical) + [CH2]OCN1CC1Br | 368.2 |
| C-O | [CH2]C (ethyl radical) + [O]CN1CC1Br | 354.0 |
| C-O | CC[O] + [CH2]N1CC1Br | 356.7 |
| C-N | [CH2]OCC + BrC1C[N]1 | 336.4 |
| C-Br | CCOCN1[CH]C1 + [Br] (bromine atom) | 311.8 |
| C-H | [CH2]COCN1CC1Br + [H] (hydrogen atom) | 429.9 |
| C-H | C[CH]OCN1CC1Br + [H] (hydrogen atom) | 399.7 |
| C-H | CCO[CH]N1CC1Br + [H] (hydrogen atom) | 396.6 |
| C-H | CCOCN1[CH]C1Br + [H] (hydrogen atom) | 435.0 |
| C-H | CCOCN1C[C]1Br + [H] (hydrogen atom) | 424.0 |

O=Cc1csc(O)n1:

| bond | radicals formed | bond dissociation enthalpy (kJ/mol) |
| --- | --- | --- |
| C-C | [CH]=O (formyl radical) + Oc1n[c]cs1 | 421.6 |
| C-O | O=Cc1cs[c]n1 + [OH] (hydroxyl radical) | 475.7 |
| C-H | O=[C]c1csc(O)n1 + [H] (hydrogen atom) | 385.9 |
| C-H | O=Cc1[c]sc(O)n1 + [H] (hydrogen atom) | 503.4 |
| O-H | [O]c1nc(C=O)cs1 + [H] (hydrogen atom) | 343.1 |

CNS(=O)(=O)CS:

| bond | radicals formed | bond dissociation enthalpy (kJ/mol) |
| --- | --- | --- |
| C-N | [CH3] (methyl radical) + [NH]S(=O)(=O)CS | 374.3 |
| N-S | C[NH] + O=[S](=O)CS | 318.6 |
| C-S | CN[S](=O)=O + [CH2]S | 283.1 |
| C-S | [CH2]S(=O)(=O)NC + [SH] (sulfanyl radical) | 322.5 |
| C-H | [CH2]NS(=O)(=O)CS + [H] (hydrogen atom) | 400.1 |
| N-H | C[N]S(=O)(=O)CS + [H] (hydrogen atom) | 424.8 |
| C-H | CNS(=O)(=O)[CH]S + [H] (hydrogen atom) | 387.1 |
| S-H | CNS(=O)(=O)C[S] + [H] (hydrogen atom) | 372.1 |

CC(C)(CS)[N+](=O)[O-]:

| bond | radicals formed | bond dissociation enthalpy (kJ/mol) |
| --- | --- | --- |
| C-C | [CH3] (methyl radical) + C[C](CS)[N+](=O)[O-] | 350.9 |
| C-C | C[C](C)[N+](=O)[O-] + [CH2]S | 324.7 |
| C-S | [CH2]C(C)(C)[N+](=O)[O-] + [SH] (sulfanyl radical) | 317.8 |
| C-H | [CH2]C(C)(CS)[N+](=O)[O-] + [H] (hydrogen atom) | 430.6 |
| C-H | CC(C)([CH]S)[N+](=O)[O-] + [H] (hydrogen atom) | 394.5 |
| S-H | CC(C)(C[S])[N+](=O)[O-] + [H] (hydrogen atom) | 367.6 |
| C-N | C[C](C)CS + O=[N+][O-] | 251.6 |

N#Cc1cnoc1:

| bond | radicals formed | bond dissociation enthalpy (kJ/mol) |
| --- | --- | --- |
| C-C | [C]#N + [c]1cnoc1 | 583.6 |
| C-H | N#Cc1[c]noc1 + [H] (hydrogen atom) | 497.7 |
| C-H | N#Cc1[c]onc1 + [H] (hydrogen atom) | 503.1 |

CN(C)c1coc(F)n1:

| bond | radicals formed | bond dissociation enthalpy (kJ/mol) |
| --- | --- | --- |
| C-N | [CH3] (methyl radical) + C[N]c1coc(F)n1 | 287.9 |
| C-N | C[N]C + Fc1n[c]co1 | 438.7 |
| C-F | CN(C)c1co[c]n1 + [F] (fluorine atom) | 550.3 |
| C-H | [CH2]N(C)c1coc(F)n1 + [H] (hydrogen atom) | 387.4 |
| C-H | CN(C)c1[c]oc(F)n1 + [H] (hydrogen atom) | 467.9 |

OCC1CCCCS1:

| bond | radicals formed | bond dissociation enthalpy (kJ/mol) |
| --- | --- | --- |
| C-O | [OH] (hydroxyl radical) + [CH2]C1CCCCS1 | 396.0 |
| C-C | [CH2]O + [CH]1CCCCS1 | 339.0 |
| O-H | [O]CC1CCCCS1 + [H] (hydrogen atom) | 441.7 |
| C-H | O[CH]C1CCCCS1 + [H] (hydrogen atom) | 389.0 |
| C-H | OC[C]1CCCCS1 + [H] (hydrogen atom) | 388.5 |
| C-H | OCC1[CH]CCCS1 + [H] (hydrogen atom) | 410.9 |
| C-H | OCC1C[CH]CCS1 + [H] (hydrogen atom) | 412.3 |
| C-H | OCC1CC[CH]CS1 + [H] (hydrogen atom) | 411.9 |
| C-H | OCC1CCC[CH]S1 + [H] (hydrogen atom) | 391.5 |